Isomers, calculated (gas phase, 298.15 K):

C4H2ClNO (±0.3 kcal/mol):

| isomer | enthalpy above the lowest of these (kcal/mol) |
| --- | --- |
| N#CC(=C=O)CCl | 0.0 |
| N#CCC(Cl)=C=O | 7.2 |

C5H7F3N2S2 (±0.2 kcal/mol):

| isomer | enthalpy above the lowest of these (kcal/mol) |
| --- | --- |
| FC(F)(F)[C@@H]1S[C@H]2NCN[C@H]2S1 | 0.0 |
| FC(F)(F)[C@H]1S[C@H]2NCN[C@H]2S1 | 0.2 |
| FC(F)(F)C1S[C@@H]2NCN[C@H]2S1 | 12.7 |

C4H9NO2S (±0.18 kcal/mol):

| isomer | enthalpy above the lowest of these (kcal/mol) |
| --- | --- |
| CC/N=C\S(C)(=O)=O | 4.5 |
| CC/N=C/S(C)(=O)=O | 0.0 |

C6H8BF3O2S (±0.2 kcal/mol):

| isomer | enthalpy above the lowest of these (kcal/mol) |
| --- | --- |
| C=C[C@@H](S/C=C\C(F)(F)F)B(O)O | 1.2 |
| C=C[C@@H](S/C=C/C(F)(F)F)B(O)O | 0.0 |

C15H21BrN2O2S3 (±0.3 kcal/mol):

| isomer | enthalpy above the lowest of these (kcal/mol) |
| --- | --- |
| BrC[C@@H](O[C@@H]1CCN[C@@H]2c3scnc3SCC[C@@H]21)[C@H]1CCSO1 | 2.5 |
| BrC[C@@H](O[C@@H]1CCN[C@H]2c3scnc3SCC[C@H]12)[C@@H]1CCSO1 | 0.0 |
| BrC[C@@H](O[C@@H]1CCN[C@@H]2c3scnc3SCC[C@H]21)[C@@H]1CCSO1 | 1.3 |
| BrC[C@@H](O[C@@H]1CCN[C@H]2c3scnc3SCC[C@@H]12)[C@@H]1CCSO1 | 0.7 |

C7H13FO (±0.4 kcal/mol):

| isomer | enthalpy above the lowest of these (kcal/mol) |
| --- | --- |
| COC[C@@H]1CC[C@H]1CF | 35.8 |
| CO[C@H]1CC[C@H](F)CC1 | 7.8 |
| OC[C@@H]1CC[C@@H](CF)C1 | 8.9 |
| OC[C@@H]1CCC[C@@H](F)C1 | 0.0 |
| OC[C@H]1CC[C@@H](F)CC1 | 0.0 |

C13H15FO2S2 (±0.3 kcal/mol):

| isomer | enthalpy above the lowest of these (kcal/mol) |
| --- | --- |
| C[C@@H]1O[C@]2(F)SCC[C@@]2([C@@H](O)c2ccccc2)S1 | 12.6 |
| C[C@@H]1O[C@@]2(F)SCC[C@@]2([C@@H](O)c2ccccc2)S1 | 0.3 |
| C[C@@H]1O[C@@]2(F)SCC[C@@]2([C@H](O)c2ccccc2)S1 | 0.0 |
| C[C@@H]1O[C@]2(F)SCC[C@@]2([C@H](O)c2ccccc2)S1 | 11.5 |

C8H14BNO3 (±0.2 kcal/mol):

| isomer | enthalpy above the lowest of these (kcal/mol) |
| --- | --- |
| C=C[C@@H](N/C=C\CC(C)=O)B(O)O | 0.0 |
| C=C[C@@H](N/C=C/CC(C)=O)B(O)O | 1.4 |